Bonds broken and formed, calculated (gas phase, 298.15 K, bond dissociation enthalpies in kJ/mol, ±2 kJ/mol)

C=CC(N)C(=O)OCc1ccccc1 + CCl → Cc1ccccc1 + C=CC(N)C(=O)OCCl: ΔH 1.7 kJ/mol
  broken: C-C in C=CC(N)C(=O)OCc1ccccc1 430.6, C-Cl in CCl 349.7
  formed: C-C in Cc1ccccc1 431.1, C-Cl in C=CC(N)C(=O)OCCl 347.5

CSN1CC1C1CC1 + Cl → ClCSN1CC1C1CC1 + [H][H]: ΔH 68.5 kJ/mol
  broken: C-H in CSN1CC1C1CC1 390.8, Cl-H in Cl 431.1
  formed: C-Cl in ClCSN1CC1C1CC1 318.0, H-H in [H][H] 435.4

OCC1CCCC1Br + O → OCC1CCCC1O + Br: ΔH 30.4 kJ/mol
  broken: C-Br in OCC1CCCC1Br 294.8, O-H in O 496.4
  formed: C-O in OCC1CCCC1O 396.1, Br-H in Br 364.7